Conformers (computed, gas phase, atoms numbered as in the SMILES, hydrogens last, from a machine-learned potential, ±0.1 kcal/mol)

**CS/C=C/C(=O)OCBr**

conformer: shape | relative energy (kcal/mol)
1: C1-S2-C3-C4 -177°; C3-C4-C5-O6 1°; C4-C5-O7-C8 -178°; C5-O7-C8-Br9 85° | 0.00
2: C1-S2-C3-C4 174°; C3-C4-C5-O6 175°; C4-C5-O7-C8 175°; C5-O7-C8-Br9 -86° | 0.69
3: C1-S2-C3-C4 -180°; C3-C4-C5-O6 0°; C4-C5-O7-C8 -180°; C5-O7-C8-Br9 180° | 2.05
4: C1-S2-C3-C4 -180°; C3-C4-C5-O6 -180°; C4-C5-O7-C8 -180°; C5-O7-C8-Br9 -179° | 2.47

16
CS/C=C/C(=O)OCBr conformer 1, 0.00 kcal/mol
C -2.3849 0.7222 -2.8712
S -2.1431 1.4157 -1.2256
C -0.8430 0.4261 -0.6667
C -0.3104 0.5000 0.5620
C 0.8028 -0.3898 0.8980
O 1.3219 -1.2014 0.1770
O 1.1943 -0.1894 2.1930
C 2.2851 -0.9542 2.6119
Br 3.9712 -0.0991 2.1506
H -3.1909 1.2902 -3.3277
H -2.6758 -0.3222 -2.8082
H -1.4856 0.8331 -3.4703
H -0.4331 -0.2920 -1.3681
H -0.6613 1.1870 1.3172
H 2.3012 -1.9271 2.1371
H 2.2517 -0.9990 3.6911

16
CS/C=C/C(=O)OCBr conformer 2, 0.69 kcal/mol
C 0.6532 1.8878 2.8200
S 1.2240 0.2070 2.5103
C 0.4958 -0.0837 0.9682
C 0.7214 -1.1882 0.2401
C 0.0878 -1.4266 -1.0554
O 0.3330 -2.3544 -1.7800
O -0.8442 -0.4701 -1.3697
C -1.4051 -0.5829 -2.6417
Br -0.3034 0.3030 -3.9813
H -0.4325 1.9286 2.8288
H 1.0274 2.1618 3.8027
H 1.0563 2.5742 2.0810
H -0.1811 0.6774 0.6014
H 1.4045 -1.9617 0.5599
H -2.3490 -0.0564 -2.6282
H -1.4882 -1.6156 -2.9561

16
CS/C=C/C(=O)OCBr conformer 3, 2.05 kcal/mol
C 1.8756 2.9546 1.5402
S 1.2048 1.4064 2.1734
C 0.5465 0.7445 0.7196
C -0.0876 -0.4346 0.6467
C -0.6003 -0.8795 -0.6521
O -0.5181 -0.2897 -1.7025
O -1.2090 -2.0871 -0.5378
C -1.7242 -2.5696 -1.7636
Br -2.5331 -4.2750 -1.4096
H 2.3261 3.4633 2.3882
H 2.6393 2.7643 0.7915
H 1.0846 3.5759 1.1301
H 0.6598 1.3313 -0.1852
H -0.2413 -1.0763 1.5013
H -0.9321 -2.7190 -2.4882
H -2.4910 -1.9096 -2.1521

16
CS/C=C/C(=O)OCBr conformer 4, 2.47 kcal/mol
C -1.6639 0.0739 -3.0143
S 0.0247 0.6387 -2.7369
C 0.1785 0.3080 -1.0456
C 1.2865 0.5663 -0.3343
C 1.3922 0.2730 1.0955
O 2.3674 0.4899 1.7724
O 0.2607 -0.2818 1.6081
C 0.3530 -0.5614 2.9896
Br -1.3201 -1.3485 3.5157
H -1.7540 -0.9867 -2.7970
H -1.8757 0.2420 -4.0668
H -2.3638 0.6478 -2.4137
H -0.6831 -0.1329 -0.5601
H 2.1702 1.0055 -0.7739
H 1.1379 -1.2798 3.1952
H 0.4896 0.3461 3.5661

**CS/C=C\C(=O)OCBr**

1: C1-S2-C3-C4 179°; C3-C4-C5-O6 -178°; C4-C5-O7-C8 -177°; C5-O7-C8-Br9 85° | 0.00
2: C1-S2-C3-C4 -180°; C3-C4-C5-O6 0°; C4-C5-O7-C8 180°; C5-O7-C8-Br9 -180° | 0.46
3: C1-S2-C3-C4 179°; C3-C4-C5-O6 2°; C4-C5-O7-C8 -178°; C5-O7-C8-Br9 150° | 0.58
4: C1-S2-C3-C4 -179°; C3-C4-C5-O6 178°; C4-C5-O7-C8 -180°; C5-O7-C8-Br9 173° | 1.90

16
CS/C=C\C(=O)OCBr conformer 1, 0.00 kcal/mol
C -0.2630 -3.0994 0.7818
S -0.4746 -1.4654 0.0467
C 0.6098 -0.5794 1.0654
C 0.9333 0.7268 1.0292
C 0.4421 1.7281 0.0860
O 0.7776 2.8831 0.0645
O -0.4680 1.2023 -0.7883
C -0.9373 2.0780 -1.7704
Br 0.2594 2.1305 -3.3024
H 0.7608 -3.4456 0.6691
H -0.5511 -3.0952 1.8295
H -0.9243 -3.7675 0.2360
H 1.0792 -1.1851 1.8314
H 1.6369 1.1098 1.7524
H -1.8781 1.6849 -2.1289
H -1.0024 3.0941 -1.4020

16
CS/C=C\C(=O)OCBr conformer 2, 0.46 kcal/mol
C 2.9637 1.9253 0.8223
S 1.4303 1.0075 1.0857
C 1.0893 0.6095 -0.5607
C 0.0349 -0.0925 -1.0162
C -0.9778 -0.6137 -0.1084
O -0.9825 -0.4783 1.0938
O -1.9476 -1.2901 -0.7749
C -2.9465 -1.8138 0.0781
Br -4.2173 -2.7322 -1.0315
H 3.7291 1.2878 0.3876
H 2.7929 2.7965 0.1956
H 3.2946 2.2556 1.8035
H 1.8146 0.9748 -1.2772
H -0.0783 -0.2819 -2.0720
H -3.4701 -1.0217 0.6004
H -2.5293 -2.5328 0.7736

16
CS/C=C\C(=O)OCBr conformer 3, 0.58 kcal/mol
C -0.2639 -0.1312 3.6248
S -0.0615 -0.7376 1.9353
C -0.1670 0.7764 1.1097
C -0.0724 0.9773 -0.2179
C 0.1381 -0.1309 -1.1395
O 0.2181 -1.2961 -0.8291
O 0.2430 0.3109 -2.4221
C 0.3998 -0.7024 -3.3895
Br -0.4044 -0.0843 -5.0278
H 0.5223 0.5734 3.8821
H -1.2418 0.3227 3.7607
H -0.1843 -1.0003 4.2728
H -0.3237 1.6345 1.7516
H -0.1514 1.9729 -0.6251
H -0.1012 -1.6138 -3.0892
H 1.4503 -0.8715 -3.5970

16
CS/C=C\C(=O)OCBr conformer 4, 1.90 kcal/mol
C 2.1844 -0.1165 -2.3157
S 1.1206 0.3702 -0.9414
C 0.1852 -1.0815 -0.8172
C -0.8204 -1.3731 0.0288
C -1.3693 -0.5067 1.0696
O -2.2939 -0.7904 1.7917
O -0.7183 0.6819 1.1458
C -1.2188 1.5448 2.1476
Br -0.0310 3.0525 2.2366
H 1.5934 -0.3587 -3.1950
H 2.8122 0.7427 -2.5373
H 2.8167 -0.9558 -2.0392
H 0.4663 -1.8437 -1.5344
H -1.3002 -2.3372 -0.0429
H -2.2046 1.9125 1.8869
H -1.2222 1.0591 3.1161

**CS/C=C/C(=O)OCC(C)(C)C**

1: C1-S2-C3-C4 -180°; C3-C4-C5-O6 0°; C4-C5-O7-C8 -180°; C5-O7-C8-C9 180°; O7-C8-C9-C10 -61° | 0.00
2: C1-S2-C3-C4 179°; C3-C4-C5-O6 0°; C4-C5-O7-C8 179°; C5-O7-C8-C9 -105°; O7-C8-C9-C10 62° | 0.25
3: C1-S2-C3-C4 -180°; C3-C4-C5-O6 180°; C4-C5-O7-C8 180°; C5-O7-C8-C9 -180°; O7-C8-C9-C10 -61° | 0.81

**CS/C=C\C(=O)OCC(C)(C)C**

1: C1-S2-C3-C4 -179°; C3-C4-C5-O6 -1°; C4-C5-O7-C8 -179°; C5-O7-C8-C9 179°; O7-C8-C9-C10 -180° | 0.00
2: C1-S2-C3-C4 -180°; C3-C4-C5-O6 0°; C4-C5-O7-C8 179°; C5-O7-C8-C9 -105°; O7-C8-C9-C10 62° | 0.20
3: C1-S2-C3-C4 180°; C3-C4-C5-O6 -180°; C4-C5-O7-C8 180°; C5-O7-C8-C9 -179°; O7-C8-C9-C10 180° | 0.46